Computed bond lengths and angles (gas phase, atoms numbered as in the SMILES, hydrogens last)

CCCC(=O)/C=C/c1ccc([N+](=O)[O-])cc1:

| bond | length (Å) |
| --- | --- |
| C1-C2 | 1.521 |
| C2-C3 | 1.517 |
| C3-C4 | 1.509 |
| C4=O5 | 1.215 |
| C4-C6 | 1.489 |
| C6=C7 | 1.340 |
| C7-C8 | 1.462 |
| C8:C9 | 1.401 |
| C9:C10 | 1.384 |
| C10:C11 | 1.389 |
| C11-N12 | 1.468 |
| N12=O13 | 1.222 |
| N12-O14 | 1.222 |
| C11:C15 | 1.384 |
| C15:C16 | 1.388 |
| C16:C8 | 1.399 |

| angle | value (degrees) |
| --- | --- |
| C1-C2-C3 | 111.9 |
| C2-C3-C4 | 113.9 |
| C3-C4-O5 | 122.3 |
| C3-C4-C6 | 116.0 |
| O5-C4-C6 | 121.7 |
| C4-C6-C7 | 120.3 |
| C6-C7-C8 | 126.9 |
| C7-C8-C9 | 122.8 |
| C7-C8-C16 | 118.4 |
| C9-C8-C16 | 118.7 |
| C8-C9-C10 | 120.9 |
| C9-C10-C11 | 118.6 |
| C10-C11-N12 | 118.8 |
| C10-C11-C15 | 122.3 |

CCCC(=O)/C=C\c1ccc([N+](=O)[O-])cc1:

| bond | length (Å) |
| --- | --- |
| C1-C2 | 1.523 |
| C2-C3 | 1.521 |
| C3-C4 | 1.513 |
| C4=O5 | 1.213 |
| C4-C6 | 1.497 |
| C6=C7 | 1.340 |
| C7-C8 | 1.470 |
| C8:C9 | 1.399 |
| C9:C10 | 1.386 |
| C10:C11 | 1.387 |
| C11-N12 | 1.468 |
| N12=O13 | 1.222 |
| N12-O14 | 1.222 |
| C11:C15 | 1.386 |
| C15:C16 | 1.388 |
| C16:C8 | 1.398 |

| angle | value (degrees) |
| --- | --- |
| C1-C2-C3 | 112.8 |
| C2-C3-C4 | 114.0 |
| C3-C4-O5 | 122.6 |
| C3-C4-C6 | 117.5 |
| O5-C4-C6 | 119.6 |
| C4-C6-C7 | 127.0 |
| C6-C7-C8 | 126.4 |
| C7-C8-C9 | 119.5 |
| C7-C8-C16 | 121.5 |
| C9-C8-C16 | 119.0 |
| C8-C9-C10 | 121.0 |
| C9-C10-C11 | 118.4 |
| C10-C11-N12 | 118.8 |
| C10-C11-C15 | 122.3 |

Cc1nnnn1[C@@](O)(/N=N/c1cnc[nH]1)S(=O)(=O)CP(C)C:

| bond | length (Å) |
| --- | --- |
| C1-C2 | 1.482 |
| C2:N3 | 1.315 |
| N3:N4 | 1.357 |
| N4:N5 | 1.283 |
| N5:N6 | 1.359 |
| N6-C7 | 1.441 |
| C7-O8 | 1.362 |
| C7-N9 | 1.459 |
| N9=N10 | 1.257 |
| N10-C11 | 1.370 |
| C11:C12 | 1.378 |
| C12:N13 | 1.362 |
| N13:C14 | 1.321 |
| C14:N15 | 1.350 |
| C7-S16 | 1.872 |
| S16=O17 | 1.434 |
| S16=O18 | 1.431 |
| S16-C19 | 1.766 |
| C19-P20 | 1.868 |
| P20-C21 | 1.838 |
| P20-C22 | 1.832 |
| N6:C2 | 1.355 |
| N15:C11 | 1.375 |

| angle | value (degrees) |
| --- | --- |
| C1-C2-N3 | 125.2 |
| C1-C2-N6 | 127.4 |
| N3-C2-N6 | 107.5 |
| C2-N3-N4 | 106.7 |
| N3-N4-N5 | 111.3 |
| N4-N5-N6 | 106.1 |
| N5-N6-C7 | 121.0 |
| N5-N6-C2 | 108.4 |
| C7-N6-C2 | 130.1 |
| N6-C7-O8 | 109.5 |
| N6-C7-N9 | 109.1 |
| N6-C7-S16 | 109.5 |
| O8-C7-N9 | 115.8 |
| O8-C7-S16 | 106.3 |

C=CCCC(O)(O)Br:

| bond | length (Å) |
| --- | --- |
| C1=C2 | 1.334 |
| C2-C3 | 1.498 |
| C3-C4 | 1.534 |
| C4-C5 | 1.518 |
| C5-O6 | 1.378 |
| C5-O7 | 1.385 |
| C5-Br8 | 1.984 |

| angle | value (degrees) |
| --- | --- |
| C1-C2-C3 | 124.5 |
| C2-C3-C4 | 113.8 |
| C3-C4-C5 | 113.1 |
| C4-C5-O6 | 108.4 |
| C4-C5-O7 | 114.9 |
| C4-C5-Br8 | 108.1 |
| O6-C5-O7 | 112.1 |
| O6-C5-Br8 | 109.5 |
| O7-C5-Br8 | 103.6 |

C=C(/C=C/P(C)C)c1ccc(F)cc1:

| bond | length (Å) |
| --- | --- |
| C1=C2 | 1.344 |
| C2-C3 | 1.466 |
| C3=C4 | 1.342 |
| C4-P5 | 1.813 |
| P5-C6 | 1.840 |
| P5-C7 | 1.840 |
| C2-C8 | 1.483 |
| C8:C9 | 1.395 |
| C9:C10 | 1.391 |
| C10:C11 | 1.381 |
| C11-F12 | 1.343 |
| C11:C13 | 1.384 |
| C13:C14 | 1.389 |
| C14:C8 | 1.398 |

| angle | value (degrees) |
| --- | --- |
| C1-C2-C3 | 119.6 |
| C1-C2-C8 | 120.5 |
| C3-C2-C8 | 119.8 |
| C2-C3-C4 | 126.0 |
| C3-C4-P5 | 121.6 |
| C4-P5-C6 | 98.8 |
| C4-P5-C7 | 99.1 |
| C6-P5-C7 | 98.3 |
| C2-C8-C9 | 120.4 |
| C2-C8-C14 | 120.9 |
| C9-C8-C14 | 118.7 |
| C8-C9-C10 | 121.1 |
| C9-C10-C11 | 118.4 |
| C10-C11-F12 | 118.9 |

C=C(/C=C\P(C)C)c1ccc(F)cc1:

| bond | length (Å) |
| --- | --- |
| C1=C2 | 1.345 |
| C2-C3 | 1.470 |
| C3=C4 | 1.347 |
| C4-P5 | 1.818 |
| P5-C6 | 1.839 |
| P5-C7 | 1.840 |
| C2-C8 | 1.482 |
| C8:C9 | 1.396 |
| C9:C10 | 1.390 |
| C10:C11 | 1.381 |
| C11-F12 | 1.343 |
| C11:C13 | 1.384 |
| C13:C14 | 1.388 |
| C14:C8 | 1.398 |

| angle | value (degrees) |
| --- | --- |
| C1-C2-C3 | 118.6 |
| C1-C2-C8 | 120.0 |
| C3-C2-C8 | 121.4 |
| C2-C3-C4 | 130.0 |
| C3-C4-P5 | 132.2 |
| C4-P5-C6 | 101.9 |
| C4-P5-C7 | 97.1 |
| C6-P5-C7 | 98.4 |
| C2-C8-C9 | 120.7 |
| C2-C8-C14 | 120.7 |
| C9-C8-C14 | 118.6 |
| C8-C9-C10 | 121.1 |
| C9-C10-C11 | 118.6 |
| C10-C11-F12 | 119.0 |